## Geometry, calculated (isolated molecules, Å, at the energy minimum)

22
C6H12O3S
H -0.9297 1.1790 -1.2235
H -1.9787 0.9424 1.0680
H -1.6225 -0.7676 1.0348
C 1.7376 -1.7046 0.2836
H 2.1742 -2.4814 0.9060
H 2.9224 1.1141 0.6843
O 1.5312 1.2445 -1.9851
C 1.7281 1.1580 -0.8035
C 0.6080 0.7918 0.1727
C -0.6706 0.3717 -0.5379
H -3.9562 -0.3762 0.2894
O 2.4044 0.1817 2.0106
C -3.1242 -0.1648 -0.3798
H 0.4214 1.6645 0.8065
C -1.8411 0.0910 0.3967
H 0.8843 -2.1020 -0.2625
H -3.3903 0.7014 -0.9851
S 1.1731 -0.4270 1.4082
H -3.0099 -1.0155 -1.0517
O 2.9220 1.3915 -0.2636
H -0.4698 -0.4928 -1.1735
H 2.4863 -1.2996 -0.3946

Structure: CCC[C@H](C(=O)O)[S@@](C)=O

22
C7H12O3
C 1.7496 0.8623 0.2163
H 2.1546 2.9495 -0.1841
H 3.3789 2.1662 0.8125
H -2.6498 -2.1545 -0.1509
H 2.2690 0.4903 -0.6703
H 0.1820 -0.7773 -1.3922
C -1.8135 -0.3204 -0.8429
C -2.5315 -1.6194 -1.0944
O -0.5962 -1.1358 1.7446
H -1.9483 -2.2608 -1.7543
O -2.3622 0.7513 -0.9336
C -0.3231 -0.4156 -0.4927
H -0.4214 -1.8751 2.3406
H 1.9474 0.1408 1.0134
H -0.2799 1.2784 0.8199
O 0.4237 -2.5579 0.3466
C -0.1037 -1.4946 0.5398
H 1.8177 2.5969 1.5074
H 0.0511 1.6480 -0.8549
C 0.2547 0.9270 -0.0630
C 2.3105 2.2203 0.6110
H -3.5098 -1.4198 -1.5188

Structure: CCC[C@H](C(C)=O)C(=O)O

20
C6H12O2
H 2.0668 0.0451 2.4319
H 0.5445 -0.8152 2.6784
H -2.8685 -1.2843 -0.9787
H -2.4971 -0.7741 -2.6240
C -0.8644 -0.5017 -1.2195
C 0.8364 -0.1528 0.6449
H 3.2213 1.5093 -0.6707
C -2.3439 -0.5354 -1.5727
O 2.8397 0.7077 -0.2910
C -0.6339 -0.1888 0.2519
H 0.5423 0.9411 2.4878
H -1.1325 -0.9424 0.8671
C 1.5449 0.9934 -0.0330
H -2.8098 0.4301 -1.3762
H 1.3301 -1.0743 0.3318
H -0.3606 0.2495 -1.8311
O 1.0608 2.0653 -0.2900
H -0.4054 -1.4642 -1.4599
H -1.0848 0.7753 0.4968
C 1.0140 0.0165 2.1562

Structure: CCC[C@H](C)C(=O)O

20
C6H11ClO2
H 0.4456 -0.3606 1.2459
H 0.7067 2.6282 0.7273
H -2.0180 -1.8717 0.5387
Cl 2.0699 1.7036 2.3971
C -1.2817 -1.9626 -0.2610
H 2.8162 -0.8367 -1.0743
H -0.2408 1.9149 2.0554
C 0.6006 1.7703 1.3845
C -0.9019 0.5572 -0.1862
C 0.4276 0.4987 0.5781
O 2.1167 -0.8534 -0.4079
H -0.4078 -0.7588 -1.8186
C -1.1824 -0.6661 -1.0537
C 1.5622 0.3726 -0.4107
O 1.9204 1.2508 -1.1508
H -2.1176 -0.4935 -1.5883
H -1.7044 0.6715 0.5469
H -0.8976 1.4553 -0.8070
H -1.5870 -2.7874 -0.9025
H -0.3266 -2.2324 0.1871

Structure: CCC[C@H](CCl)C(=O)O

18
C5H10O3
H -0.6201 -1.1620 1.3329
H -1.5696 0.7155 -0.0075
C 1.7016 1.0350 0.0982
H 1.6100 -0.2272 1.7814
C -1.0177 -0.0912 -0.4902
C -1.9842 -1.1236 -1.0515
H 2.9263 0.7626 -1.2802
H -0.4522 0.3599 -1.3103
O 2.4453 0.2095 -0.6518
H -2.5815 -1.5685 -0.2556
H -1.4466 -1.9288 -1.5527
C 0.8941 0.3064 1.1482
H 0.5324 -1.4950 0.0456
O 1.6835 2.2309 -0.0486
H -2.6668 -0.6772 -1.7726
O 0.1885 1.2441 1.9216
C -0.0572 -0.7064 0.5166
H 0.4140 2.1159 1.5763

Structure: CCC[C@H](O)C(=O)O

21
C6H12O3
H -1.2308 2.8624 -1.0711
H -1.8868 1.8557 -2.3757
H -2.4819 1.6401 -0.7154
O -0.6064 0.8831 -1.1586
C -0.1920 0.7423 0.1679
C 0.6599 -0.5160 0.2726
H 1.5035 -0.4087 -0.4136
H 1.5963 -2.9592 -0.6338
H -1.0579 0.6547 0.8382
C -0.1224 -1.7784 -0.0571
H -0.9714 -1.8618 0.6263
H 0.1861 -3.9212 -0.2006
H 1.0633 -0.5792 1.2845
C 0.7476 -3.0223 0.0478
H 1.3118 2.7002 2.1915
C -1.6049 1.8703 -1.3276
H 1.1413 -3.1409 1.0577
O 0.7607 1.9379 1.9738
O 1.0982 2.7881 -0.0747
C 0.6189 1.9437 0.6301
H -0.5333 -1.6907 -1.0623

Structure: CCC[C@H](OC)C(=O)O